# Conformers (computed, gas phase, atoms numbered as in the SMILES, hydrogens last, ±0.004 eV)

## CC[C@H]1N[C@H]2CCCS[C@@H]2[C@@H]1NC(=O)[C@]1(/C=N/O)NSC[C@@H]1NC

conformer: shape | energy above the lowest (eV)
1: C1-C2-C3-N4 61°; C10-C11-N12-C13 -179°; C11-N12-C13-O14 -5°; N12-C13-C15-C16 133°; C13-C15-C16-N17 -136°; N4 on C5 equatorial; C11 on C10 equatorial; hydrogen bond N19-H···N17 2.13 Å | 0.000
2: C1-C2-C3-N4 63°; C10-C11-N12-C13 148°; C11-N12-C13-O14 -13°; N12-C13-C15-C16 131°; C13-C15-C16-N17 -137°; N4 on C5 equatorial; C11 on C10 equatorial; hydrogen bond N19-H···N17 2.13 Å | 0.048
3: C1-C2-C3-N4 61°; C10-C11-N12-C13 170°; C11-N12-C13-O14 8°; N12-C13-C15-C16 80°; C13-C15-C16-N17 20°; N4 on C5 equatorial; C11 on C10 equatorial; hydrogen bond N23-H···O14 2.12 Å | 0.110
4: C1-C2-C3-N4 -60°; C10-C11-N12-C13 174°; C11-N12-C13-O14 6°; N12-C13-C15-C16 -137°; C13-C15-C16-N17 -120°; N4 on C5 equatorial; C11 on C10 equatorial; hydrogen bond N12-H···N23 1.87 Å | 0.261
5: C1-C2-C3-N4 61°; C10-C11-N12-C13 164°; C11-N12-C13-O14 0°; N12-C13-C15-C16 -100°; C13-C15-C16-N17 117°; hydrogen bond N12-H···N23 1.89 Å; hydrogen bond N19-H···O14 2.10 Å; hydrogen bond N23-H···N17 2.25 Å | 0.312

## CC[C@H]1N[C@@H]2CCCS[C@H]2[C@H]1NC(=O)[C@]1(/C=N\O)NSC[C@H]1NC

1: C1-C2-C3-N4 -179°; C10-C11-N12-C13 -93°; C11-N12-C13-O14 -13°; N12-C13-C15-C16 121°; C13-C15-C16-N17 -174°; hydrogen bond N19-H···O18 2.11 Å | 0.000
2: C1-C2-C3-N4 65°; C10-C11-N12-C13 -87°; C11-N12-C13-O14 -5°; N12-C13-C15-C16 90°; C13-C15-C16-N17 81°; N4 on C5 equatorial; C11 on C10 equatorial | 0.024
3: C1-C2-C3-N4 66°; C10-C11-N12-C13 -149°; C11-N12-C13-O14 -6°; N12-C13-C15-C16 136°; C13-C15-C16-N17 -67°; hydrogen bond N19-H···O18 2.24 Å; hydrogen bond N23-H···O14 2.17 Å | 0.085
4: C1-C2-C3-N4 66°; C10-C11-N12-C13 -149°; C11-N12-C13-O14 -4°; N12-C13-C15-C16 53°; C13-C15-C16-N17 -82°; hydrogen bond N12-H···O18 2.00 Å | 0.130
5: C1-C2-C3-N4 170°; C10-C11-N12-C13 -141°; C11-N12-C13-O14 -4°; N12-C13-C15-C16 -60°; C13-C15-C16-N17 77°; hydrogen bond N12-H···O18 1.89 Å; hydrogen bond N19-H···O14 1.96 Å | 0.148

## CC[C@H]1N[C@H]2OCC[C@]2(Cl)S1

1: C1-C2-C3-N4 176° | 0.000
2: C1-C2-C3-N4 -56° | 0.019
3: C1-C2-C3-N4 63° | 0.266
4: C1-C2-C3-N4 -57° | 0.284

## CC[C@H]1N[C@H]2OCC[C@@]2(Cl)S1

1: C1-C2-C3-N4 66° | 0.000
2: C1-C2-C3-N4 177° | 0.006
3: C1-C2-C3-N4 -179° | 0.017
4: C1-C2-C3-N4 178° | 0.035
5: C1-C2-C3-N4 67° | 0.045

## CC[C@H]1N[C@@H]2OCC[C@]2(Cl)S1

1: C1-C2-C3-N4 179° | 0.000
2: C1-C2-C3-N4 65° | 0.018
3: C1-C2-C3-N4 -180° | 0.053
4: C1-C2-C3-N4 -53° | 0.085
5: C1-C2-C3-N4 176° | 0.125

## CC[C@H]1N[C@@H]2OCC[C@@]2(Cl)S1

1: C1-C2-C3-N4 180° | 0.000
2: C1-C2-C3-N4 -52° | 0.031
3: C1-C2-C3-N4 177° | 0.205
4: C1-C2-C3-N4 -62° | 0.237